Geometry and vibrations, computed (isolated molecules, Å, at the energy minimum)

O=C(O)C/C=C\C(=O)C[N+](=O)[O-], C6H7NO5

19
O=C(O)C/C=C\C(=O)C[N+](=O)[O-] C6H7NO5
O 1.425 -3.145 -1.520
C 1.990 -2.361 -0.804
O 3.308 -2.428 -0.544
C 1.357 -1.203 -0.080
C -0.090 -1.056 -0.413
C -0.890 -0.047 -0.037
C -0.432 1.078 0.791
O 0.657 1.136 1.323
C -1.406 2.228 1.050
N -2.343 2.420 -0.088
O -3.485 2.005 0.037
O -1.883 2.946 -1.089
H 3.645 -3.192 -1.030
H 1.502 -1.351 0.992
H 1.919 -0.296 -0.301
H -0.509 -1.844 -1.025
H -1.922 -0.049 -0.358
H -0.838 3.144 1.167
H -2.007 2.013 1.928

Harmonic vibrations (cm^-1): 15, 26, 41, 47, 91, 108, 143, 222, 319, 332, 428, 463, 465, 495, 581, 605, 652, 653, 722, 728, 804, 847, 932, 945, 961, 999, 1033, 1073, 1164, 1174, 1220, 1226, 1256, 1295, 1324, 1407, 1408, 1420, 1454, 1468, 1612, 1669, 1745, 1821, 3063, 3097, 3109, 3179, 3190, 3198, 3772
Zero-point energy: 3.720 eV
Entropy at 298.15 K (vibrations below 60 cm^-1 counted as 60): 466.1 J/(mol K)
Rotational constants (GHz): 2.349, 0.363, 0.337

NN[C@H]1C[C@H]2[C@H](Cl)CC[C@@]2(Cl)N[C@@H]1NO, C8H16Cl2N4O

31
NN[C@H]1C[C@H]2[C@H](Cl)CC[C@@]2(Cl)N[C@@H]1NO C8H16Cl2N4O
N -0.363 0.783 -3.651
N 0.557 1.123 -2.610
C 0.017 0.699 -1.325
C 0.082 -0.808 -1.155
C -0.623 -1.180 0.139
C -0.283 -2.556 0.705
Cl -1.149 -3.862 -0.144
C -0.633 -2.451 2.179
C -0.005 -1.106 2.541
C -0.240 -0.229 1.301
Cl -1.788 0.821 1.693
N 0.867 0.559 0.977
C 0.836 1.374 -0.230
N 0.324 2.726 -0.048
O 1.123 3.335 0.985
H 0.168 0.663 -4.500
H -1.033 1.529 -3.802
H 0.686 2.129 -2.572
H -1.032 1.014 -1.219
H 1.129 -1.115 -1.127
H -0.394 -1.292 -2.005
H -1.702 -1.139 -0.002
H 0.778 -2.769 0.577
H -0.251 -3.280 2.768
H -1.718 -2.413 2.290
H 1.074 -1.221 2.661
H -0.413 -0.661 3.443
H 1.253 1.071 1.759
H 1.866 1.478 -0.573
H -0.592 2.649 0.386
H 1.455 4.127 0.558

Harmonic vibrations (cm^-1): 30, 87, 94, 109, 119, 158, 160, 200, 222, 235, 256, 283, 310, 325, 350, 355, 388, 402, 431, 456, 496, 548, 564, 611, 634, 685, 717, 787, 826, 835, 873, 900, 938, 962, 972, 985, 1005, 1036, 1045, 1075, 1098, 1118, 1120, 1160, 1162, 1184, 1193, 1215, 1228, 1232, 1260, 1271, 1292, 1300, 1311, 1329, 1339, 1344, 1356, 1365, 1387, 1398, 1414, 1422, 1488, 1499, 1503, 1505, 1515, 1520, 1673, 2956, 3049, 3058, 3065, 3073, 3076, 3093, 3125, 3132, 3144, 3458, 3471, 3476, 3558, 3586, 3842
Zero-point energy: 7.118 eV
Entropy at 298.15 K (vibrations below 60 cm^-1 counted as 60): 510.8 J/(mol K)
Rotational constants (GHz): 0.617, 0.370, 0.269

C=C(C)[C@@H]1C=C[C@@H]([Si](C)(C)C)C=C1, C12H20Si

33
C=C(C)[C@@H]1C=C[C@@H]([Si](C)(C)C)C=C1 C12H20Si
C 1.681 -3.962 0.197
C 0.846 -3.068 0.730
C 0.017 -3.366 1.944
C 0.687 -1.687 0.125
C 1.094 -0.619 1.109
C 0.399 0.502 1.314
C -0.840 0.850 0.553
Si -0.446 2.203 -0.726
C -2.021 2.655 -1.626
C 0.222 3.702 0.168
C 0.823 1.540 -1.920
C -1.413 -0.344 -0.141
C -0.726 -1.469 -0.352
H 1.798 -4.948 0.626
H 2.269 -3.725 -0.680
H 0.237 -2.657 2.743
H -1.045 -3.263 1.718
H 0.203 -4.374 2.308
H 1.361 -1.644 -0.739
H 2.001 -0.801 1.674
H 0.758 1.222 2.040
H -1.586 1.285 1.229
H -2.791 2.986 -0.927
H -1.844 3.466 -2.334
H -2.416 1.806 -2.185
H 0.411 4.517 -0.533
H -0.485 4.066 0.916
H 1.161 3.476 0.674
H 0.445 0.659 -2.439
H 1.736 1.256 -1.395
H 1.083 2.290 -2.669
H -2.427 -0.264 -0.516
H -1.190 -2.290 -0.886

Harmonic vibrations (cm^-1): 27, 38, 60, 98, 104, 138, 155, 155, 170, 176, 177, 210, 212, 226, 281, 288, 358, 416, 434, 483, 546, 576, 587, 636, 664, 679, 700, 702, 730, 735, 746, 768, 804, 854, 864, 864, 876, 912, 915, 931, 966, 987, 992, 1009, 1025, 1046, 1070, 1102, 1124, 1182, 1213, 1276, 1285, 1286, 1293, 1315, 1322, 1337, 1394, 1413, 1434, 1453, 1456, 1461, 1462, 1468, 1472, 1479, 1483, 1500, 1664, 1700, 1717, 2982, 3006, 3026, 3026, 3027, 3032, 3093, 3107, 3108, 3111, 3112, 3113, 3114, 3129, 3138, 3147, 3148, 3168, 3170, 3226
Zero-point energy: 7.728 eV
Entropy at 298.15 K (vibrations below 60 cm^-1 counted as 60): 536.1 J/(mol K)
Rotational constants (GHz): 1.547, 0.367, 0.361

CC(=O)N[C@H](Cl)Cc1ccc(C#N)cc1, C11H11ClN2O

26
CC(=O)N[C@H](Cl)Cc1ccc(C#N)cc1 C11H11ClN2O
C 3.456 -0.542 1.550
C 2.771 0.779 1.328
O 3.276 1.841 1.623
N 1.525 0.701 0.744
C 0.690 1.843 0.664
Cl -0.357 1.987 2.145
C -0.188 1.841 -0.584
C -0.989 0.582 -0.765
C -0.466 -0.484 -1.498
C -1.177 -1.667 -1.647
C -2.436 -1.790 -1.060
C -3.179 -3.008 -1.211
N -3.775 -3.993 -1.333
C -2.977 -0.728 -0.333
C -2.254 0.447 -0.189
H 4.484 -0.462 1.208
H 2.963 -1.368 1.042
H 3.472 -0.742 2.620
H 1.087 -0.202 0.667
H 1.327 2.720 0.696
H 0.482 1.972 -1.435
H -0.845 2.708 -0.535
H 0.506 -0.384 -1.964
H -0.769 -2.488 -2.219
H -3.956 -0.829 0.113
H -2.672 1.267 0.377

Harmonic vibrations (cm^-1): 7, 30, 44, 47, 76, 89, 120, 143, 187, 231, 257, 348, 396, 409, 412, 421, 460, 530, 548, 550, 592, 606, 641, 656, 673, 711, 769, 826, 859, 866, 947, 968, 980, 994, 999, 1031, 1042, 1059, 1127, 1158, 1201, 1220, 1230, 1239, 1255, 1277, 1320, 1342, 1354, 1380, 1408, 1444, 1480, 1483, 1496, 1533, 1548, 1611, 1661, 1775, 2282, 3057, 3059, 3119, 3140, 3154, 3158, 3180, 3199, 3209, 3214, 3619
Zero-point energy: 5.484 eV
Entropy at 298.15 K (vibrations below 60 cm^-1 counted as 60): 518.1 J/(mol K)
Rotational constants (GHz): 0.961, 0.273, 0.241

N[C@H]1C[C@H](c2ccccc2)OC1=O, C10H11NO2

24
N[C@H]1C[C@H](c2ccccc2)OC1=O C10H11NO2
N -0.552 -1.539 3.119
C -0.296 -1.141 1.754
C 0.890 -0.210 1.579
C 1.241 -0.432 0.104
C 0.446 0.446 -0.834
C 0.657 1.826 -0.803
C -0.066 2.668 -1.637
C -1.011 2.139 -2.512
C -1.220 0.767 -2.550
C -0.492 -0.079 -1.716
O 0.952 -1.825 -0.127
C 0.057 -2.272 0.790
O -0.347 -3.397 0.802
H 0.247 -2.042 3.486
H -1.327 -2.191 3.140
H -1.195 -0.666 1.354
H 0.667 0.828 1.809
H 1.713 -0.547 2.212
H 2.306 -0.308 -0.087
H 1.391 2.244 -0.126
H 0.106 3.735 -1.605
H -1.576 2.793 -3.161
H -1.947 0.348 -3.230
H -0.646 -1.147 -1.761

Harmonic vibrations (cm^-1): 34, 60, 78, 160, 221, 236, 269, 298, 368, 393, 409, 483, 559, 579, 605, 626, 706, 718, 748, 772, 804, 823, 863, 914, 934, 971, 992, 999, 1009, 1017, 1021, 1050, 1067, 1109, 1136, 1173, 1176, 1200, 1204, 1227, 1262, 1310, 1320, 1325, 1355, 1356, 1387, 1428, 1484, 1497, 1534, 1633, 1655, 1670, 1848, 3044, 3058, 3094, 3143, 3167, 3186, 3195, 3205, 3212, 3495, 3578
Zero-point energy: 5.359 eV
Entropy at 298.15 K (vibrations below 60 cm^-1 counted as 60): 432.8 J/(mol K)
Rotational constants (GHz): 1.723, 0.510, 0.463

C#CC[Si](C)(C)n1nnc(C(=O)OC)n1, C8H12N4O2Si

27
C#CC[Si](C)(C)n1nnc(C(=O)OC)n1 C8H12N4O2Si
C 0.331 -2.073 -4.870
C 0.673 -1.875 -3.730
C 1.011 -1.580 -2.344
Si -0.286 -0.429 -1.645
C -1.952 -1.215 -1.535
C -0.285 1.225 -2.464
N 0.265 -0.158 0.056
N 1.365 -0.690 0.597
N 1.426 -0.266 1.828
C 0.341 0.525 1.999
C -0.012 1.236 3.254
O -0.985 1.930 3.377
O 0.888 0.998 4.207
C 0.609 1.652 5.451
N -0.403 0.611 0.907
H 0.061 -2.270 -5.878
H 1.052 -2.495 -1.752
H 1.995 -1.113 -2.276
H -1.902 -2.156 -0.988
H -2.650 -0.555 -1.020
H -2.339 -1.420 -2.533
H -0.596 1.130 -3.505
H 0.711 1.668 -2.445
H -0.972 1.901 -1.957
H -0.352 1.327 5.839
H 1.413 1.359 6.115
H 0.594 2.730 5.313

Harmonic vibrations (cm^-1): 10, 26, 44, 52, 71, 99, 120, 136, 148, 154, 155, 179, 183, 200, 231, 256, 308, 329, 334, 359, 436, 497, 514, 627, 651, 653, 682, 688, 714, 733, 761, 782, 816, 828, 832, 859, 878, 959, 1002, 1042, 1086, 1143, 1161, 1186, 1200, 1214, 1244, 1265, 1297, 1300, 1315, 1393, 1436, 1455, 1457, 1464, 1470, 1472, 1497, 1507, 1534, 1805, 2167, 3038, 3038, 3053, 3068, 3102, 3126, 3126, 3129, 3130, 3151, 3188, 3463
Zero-point energy: 5.457 eV
Entropy at 298.15 K (vibrations below 60 cm^-1 counted as 60): 569.4 J/(mol K)
Rotational constants (GHz): 1.692, 0.228, 0.215